Conformers (calculated, gas phase, atoms numbered as in the SMILES, hydrogens last, machine-learned potential, ±0.1 kcal/mol):

C#CCc1cc(F)ccc1C#C[C@@H]1C[C@@H](Br)[C@@H](C)N(CN)C1:

conformer,shape,relative energy (kcal/mol)
1,C2-C3-C4-C5 105°; C17-N19-C20-N21 -61°; N19-C20-N21-H39 -59°; C12 on C13 equatorial; Br16 on C15 axial; C18 on C17 equatorial; C20 on N19 equatorial,0.00
2,C2-C3-C4-C5 1°; C17-N19-C20-N21 169°; N19-C20-N21-H39 171°; C12 on C13 equatorial; Br16 on C15 axial; C18 on C17 equatorial; C20 on N19 equatorial,0.83
3,C2-C3-C4-C5 104°; C17-N19-C20-N21 169°; N19-C20-N21-H39 -50°; C12 on C13 equatorial; Br16 on C15 axial; C18 on C17 equatorial; C20 on N19 equatorial,1.21
4,C2-C3-C4-C5 0°; C17-N19-C20-N21 -154°; N19-C20-N21-H39 68°; C12 on C13 equatorial; Br16 on C15 axial; C18 on C17 equatorial; C20 on N19 axial,1.70
5,C2-C3-C4-C5 105°; C17-N19-C20-N21 93°; N19-C20-N21-H39 -65°; C12 on C13 equatorial; Br16 on C15 axial; C18 on C17 equatorial; C20 on N19 equatorial,1.81

C#CCc1cc(NN)c(F)c([P@@](C)[C@@H](N)P(C)C)c1S:

conformer,shape,relative energy (kcal/mol)
1,C2-C3-C4-C5 -101°; C5-C6-N7-N8 24°; C6-N7-N8-H26 -150°; C9-C11-P12-C13 -55°; C11-P12-C14-N15 -90°,0.00
2,C2-C3-C4-C5 1°; C5-C6-N7-N8 -25°; C6-N7-N8-H26 -92°; C9-C11-P12-C13 -50°; C11-P12-C14-N15 66°,0.36
3,C2-C3-C4-C5 -3°; C5-C6-N7-N8 25°; C6-N7-N8-H26 34°; C9-C11-P12-C13 -54°; C11-P12-C14-N15 52°,0.80
4,C2-C3-C4-C5 0°; C5-C6-N7-N8 24°; C6-N7-N8-H26 35°; C9-C11-P12-C13 -24°; C11-P12-C14-N15 -39°,1.16
5,C2-C3-C4-C5 3°; C5-C6-N7-N8 -25°; C6-N7-N8-H26 83°; C9-C11-P12-C13 -4°; C11-P12-C14-N15 165°,2.21